Calculated conformers of Cc1ccc(/C=C\N(C)C[N+](=O)[O-])cc1 (isolated molecules, atoms numbered as in the SMILES, hydrogens last, machine-learned potential, ±0.1 kcal/mol)

conformer: shape, relative energy (kcal/mol)
1: C4-C5-C6-C7 -136°; C6-C7-N8-C9 15°; C7-N8-C10-N11 87°; N8-C10-N11-O12 180°, 0.00
2: C4-C5-C6-C7 -48°; C6-C7-N8-C9 -15°; C7-N8-C10-N11 -86°; N8-C10-N11-O12 -2°, 0.02
3: C4-C5-C6-C7 83°; C6-C7-N8-C9 -161°; C7-N8-C10-N11 -83°; N8-C10-N11-O12 2°, 0.43
4: C4-C5-C6-C7 -136°; C6-C7-N8-C9 -172°; C7-N8-C10-N11 -121°; N8-C10-N11-O12 -9°, 1.42